## Bond lengths and angles, computed (isolated molecules, atoms numbered as in the SMILES, hydrogens last)

### OC[C@H](S)CCc1ccccc1

bond	length (Å)
O1-C2	1.408
C2-C3	1.523
C3-S4	1.823
C3-C5	1.522
C5-C6	1.531
C6-C7	1.505
C7:C8	1.394
C8:C9	1.392
C9:C10	1.390
C10:C11	1.392
C11:C12	1.389
C12:C7	1.396

angle	value (degrees)
O1-C2-C3	113.3
C2-C3-S4	110.4
C2-C3-C5	111.2
S4-C3-C5	113.0
C3-C5-C6	114.7
C5-C6-C7	112.3
C6-C7-C8	121.1
C6-C7-C12	120.3
C8-C7-C12	118.6
C7-C8-C9	120.8
C8-C9-C10	120.1
C9-C10-C11	119.6
C10-C11-C12	120.1
C11-C12-C7	120.9

### OC[C@H](S)Cc1ccc(Cl)cc1

bond	length (Å)
O1-C2	1.408
C2-C3	1.523
C3-S4	1.821
C3-C5	1.530
C5-C6	1.506
C6:C7	1.393
C7:C8	1.391
C8:C9	1.387
C9-Cl10	1.731
C9:C11	1.389
C11:C12	1.388
C12:C6	1.396

angle	value (degrees)
O1-C2-C3	112.7
C2-C3-S4	110.7
C2-C3-C5	112.4
S4-C3-C5	111.5
C3-C5-C6	112.5
C5-C6-C7	121.4
C5-C6-C12	120.2
C7-C6-C12	118.4
C6-C7-C8	121.2
C7-C8-C9	119.1
C8-C9-Cl10	119.6
C8-C9-C11	121.0
Cl10-C9-C11	119.4
C9-C11-C12	119.1

### OC[C@H]([SiH3])CBr

bond	length (Å)
O1-C2	1.425
C2-C3	1.517
C3-Si4	1.895
C3-C5	1.514
C5-Br6	1.961

angle	value (degrees)
O1-C2-C3	107.0
C2-C3-Si4	110.5
C2-C3-C5	112.5
Si4-C3-C5	108.9
C3-C5-Br6	112.5